Tautomeric equilibria (calculated, gas phase, 298.15 K, machine-learned potential, ±1.7 kJ/mol):

tautomer A: tautomer B | ΔH (A to B) (kJ/mol) | ΔG (A to B) (kJ/mol)
- Nc1nc(C(=O)O)cs1: N=c1[nH]c(C(=O)O)cs1 | 43.4 | 42.4
- CC(N)c1nn[nH]n1: CC(N)c1nnn[nH]1 | -5.0 | -4.4
- CC1CC(F)OC1=O: CC1=C(O)OC(F)C1 | 96.3 | 93.7
- C#CCNC(=O)NCC: C#CCNC(O)=NCC | 71.7 | 71.5
- C#CCNC(=O)NCC: C#CCN=C(O)NCC | 59.7 | 61.7